Calculated conformers (gas phase, atoms numbered as in the SMILES, hydrogens last, from a machine-learned potential, ±0.4 kJ/mol):

C=C[C@H](N/C=C/CCl)C(C)C

conformer: shape, ΔE (kJ/mol)
1: C1-C2-C3-N4 3°; C2-C3-N4-C5 74°; C3-N4-C5-C6 8°; C5-C6-C7-Cl8 110°; C2-C3-C9-C10 -165°, 0.0
2: C1-C2-C3-N4 10°; C2-C3-N4-C5 74°; C3-N4-C5-C6 5°; C5-C6-C7-Cl8 -106°; C2-C3-C9-C10 -49°, 2.4
3: C1-C2-C3-N4 -129°; C2-C3-N4-C5 65°; C3-N4-C5-C6 13°; C5-C6-C7-Cl8 111°; C2-C3-C9-C10 58°, 3.0
4: C1-C2-C3-N4 -15°; C2-C3-N4-C5 127°; C3-N4-C5-C6 10°; C5-C6-C7-Cl8 -107°; C2-C3-C9-C10 66°, 3.6
5: C1-C2-C3-N4 -113°; C2-C3-N4-C5 63°; C3-N4-C5-C6 -152°; C5-C6-C7-Cl8 -113°; C2-C3-C9-C10 -55°, 3.9

CN(c1ccc(O[Si](C)(C)C)nc1)c1cnon1

1: C1-N2-C3-C4 77°; C5-C6-O7-Si8 -178°; C6-O7-Si8-C9 -63°; C1-N2-C14-C15 179°, 0.0
2: C1-N2-C3-C4 -99°; C5-C6-O7-Si8 -180°; C6-O7-Si8-C9 61°; C1-N2-C14-C15 178°, 0.2
3: C1-N2-C3-C4 -38°; C5-C6-O7-Si8 179°; C6-O7-Si8-C9 -62°; C1-N2-C14-C15 169°, 2.0
4: C1-N2-C3-C4 142°; C5-C6-O7-Si8 -176°; C6-O7-Si8-C9 -65°; C1-N2-C14-C15 167°, 2.2
5: C1-N2-C3-C4 152°; C5-C6-O7-Si8 -179°; C6-O7-Si8-C9 -63°; C1-N2-C14-C15 -13°, 7.8

CO/C=C\c1ccc(C#N)cc1

1: C1-O2-C3-C4 -178°; C3-C4-C5-C6 0°, 0.0
2: C1-O2-C3-C4 0°; C3-C4-C5-C6 -91°, 22.6

CC(C)(CCO)c1nccnc1C(=O)CNN

1: C1-C2-C4-C5 -73°; C2-C4-C5-O6 -78°; C4-C5-O6-H28 -73°; C1-C2-C7-N8 -14°; N11-C12-C13-O14 -140°, 0.0
2: C1-C2-C4-C5 -56°; C2-C4-C5-O6 -62°; C4-C5-O6-H28 93°; C1-C2-C7-N8 -167°; N11-C12-C13-O14 -118°; hydrogen bond O6-H···O14 1.94 Å, 12.2
3: C1-C2-C4-C5 -71°; C2-C4-C5-O6 -78°; C4-C5-O6-H28 -71°; C1-C2-C7-N8 -17°; N11-C12-C13-O14 -135°, 13.7
4: C1-C2-C4-C5 -55°; C2-C4-C5-O6 -61°; C4-C5-O6-H28 178°; C1-C2-C7-N8 -14°; N11-C12-C13-O14 -118°, 15.4
5: C1-C2-C4-C5 59°; C2-C4-C5-O6 -81°; C4-C5-O6-H28 -179°; C1-C2-C7-N8 -142°; N11-C12-C13-O14 -113°, 25.2

CSc1n[nH]c(C(C)=O)c1/C=N/O

1: C1-S2-C3-N4 2°; N5-C6-C7-C8 -179°; C6-C10-C11-N12 177°; C11-N12-O13-H22 180°, 0.0
2: C1-S2-C3-N4 6°; N5-C6-C7-C8 -175°; C6-C10-C11-N12 23°; C11-N12-O13-H22 -178°, 3.4
3: C1-S2-C3-N4 0°; N5-C6-C7-C8 0°; C6-C10-C11-N12 -180°; C11-N12-O13-H22 180°, 6.9

NCOc1cc(CO)c2ccccc2c1

1: H16-N1-C2-O3 60°; N1-C2-O3-C4 179°; C2-O3-C4-C5 -180°; C5-C6-C7-O8 -115°; C6-C7-O8-H23 50°, 0.0
2: H16-N1-C2-O3 60°; N1-C2-O3-C4 74°; C2-O3-C4-C5 -176°; C5-C6-C7-O8 116°; C6-C7-O8-H23 -52°, 0.7
3: H16-N1-C2-O3 62°; N1-C2-O3-C4 -73°; C2-O3-C4-C5 175°; C5-C6-C7-O8 -6°; C6-C7-O8-H23 -67°, 3.7
4: H16-N1-C2-O3 66°; N1-C2-O3-C4 -70°; C2-O3-C4-C5 -11°; C5-C6-C7-O8 2°; C6-C7-O8-H23 -179°, 8.7